Calculated positions (Å) and forces (eV/Å, ±0.009), a distorted molecule. Atoms in the order of the SMILES, hydrogens last

# NC[C@@H](O)Cc1cccs1

Energy above the relaxed shape: 8.58 eV

21
positions, forces
N -1.03 0.25 1.65 4.25 4.01 0.76
C -0.89 1.46 0.81 -4.31 2.38 -1.89
C 0.48 1.68 0.14 -0.39 7.79 7.36
O 1.30 1.73 1.43 0.32 -0.78 -2.44
C 0.94 1.02 -0.99 -8.18 -2.46 -3.49
C 0.56 -0.36 -0.86 1.95 -7.92 0.99
C -0.25 -1.41 -1.31 -3.10 11.32 -4.08
C -0.26 -2.67 -0.84 -18.87 3.03 -14.03
C 0.61 -2.96 -0.22 18.87 0.27 11.87
S 1.80 -1.62 0.17 -1.95 0.73 -0.85
H -1.16 -0.40 1.01 -0.55 -4.42 -3.12
H -1.84 0.37 2.11 -3.22 0.33 2.23
H -1.39 2.45 1.41 2.23 -2.63 -1.51
H -1.70 1.38 -0.06 1.34 0.10 1.21
H 0.61 2.82 -0.04 -0.91 -1.67 -0.24
H 0.83 1.03 1.85 0.19 -1.00 1.48
H 1.88 1.10 -1.14 6.00 1.09 -1.59
H 0.13 1.43 -1.83 2.59 -0.75 1.39
H -1.13 -0.75 -2.07 2.02 -2.83 1.93
H -1.01 -3.31 -1.31 0.01 -0.22 0.67
H 0.79 -3.77 0.24 1.70 -6.38 3.33